Bonds broken and formed, computed (gas phase, 298.15 K, bond dissociation enthalpies in kJ/mol, ±2 kJ/mol):

NCCC(N)C(N)=O + Cl -> NCl + NCCC(N)C=O; broken N-C in NCCC(N)C(N)=O 422.0, Cl-H in Cl 431.1; formed N-Cl in NCl 256.4, C-H in NCCC(N)C=O 370.5; ΔH 853.1 - 626.9 = 226.2 kJ/mol

O=CCC(=O)C[N+](=O)[O-] + ClCl -> O=CCCl + O=C(Cl)C[N+](=O)[O-]; broken C-C in O=CCC(=O)C[N+](=O)[O-] 322.3, Cl-Cl in ClCl 242.0; formed C-Cl in O=CCCl 312.3, C-Cl in O=C(Cl)C[N+](=O)[O-] 344.5; ΔH 564.3 - 656.8 = -92.5 kJ/mol

CC(=O)c1cccc(C(=O)CC=O)c1 + Cl -> O=CCC(=O)Cl + CC(=O)c1ccccc1; broken C-C in CC(=O)c1cccc(C(=O)CC=O)c1 414.1, Cl-H in Cl 431.1; formed C-Cl in O=CCC(=O)Cl 348.1, C-H in CC(=O)c1ccccc1 471.6; ΔH 845.2 - 819.7 = 25.5 kJ/mol